**Computed bond dissociation enthalpy by substituent (gas phase, 298.15 K, ±0.6 kcal/mol)**

substituent: molecule; product; bond dissociation enthalpy (kcal/mol)
4-methylphenyl: Cc1ccc(C(O)(C#N)CC2CCC2)cc1; Cc1ccc([C](O)C#N)cc1 + [CH2]C1CCC1; 68.9
phenyl: N#CC(O)(CC1CCC1)c1ccccc1; N#C[C](O)c1ccccc1 + [CH2]C1CCC1; 69.0
2-thienyl: N#CC(O)(CC1CCC1)c1cccs1; N#C[C](O)c1cccs1 + [CH2]C1CCC1; 70.7
2-hydroxyethyl: N#CC(O)(CCO)CC1CCC1; N#C[C](O)CCO + [CH2]C1CCC1; 77.6
H: N#CC(O)CC1CCC1; N#C[CH]O + [CH2]C1CCC1; 78.0
propargyl: C#CCC(O)(C#N)CC1CCC1; C#CC[C](O)C#N + [CH2]C1CCC1; 79.4
trifluoromethyl: N#CC(O)(CC1CCC1)C(F)(F)F; N#C[C](O)C(F)(F)F + [CH2]C1CCC1; 81.5
acetoxy: CC(=O)OC(O)(C#N)CC1CCC1; CC(=O)O[C](O)C#N + [CH2]C1CCC1; 84.8

trimethylsilyl: 1-trimethylsilylnaphthalene, C[Si](C)(C)c1cccc2ccccc12; C[Si](C)(C)c1cccc2[c]cccc12 + [H]; 112.8
cyclopropyl: 1-cyclopropylnaphthalene, c1ccc2c(C3CC3)cccc2c1; [c]1cccc2c(C3CC3)cccc12 + [H]; 112.9
aminomethyl: 1-aminomethylnaphthalene, NCc1cccc2ccccc12; NCc1cccc2[c]cccc12 + [H]; 112.9
4-methoxyphenyl: 1-(4-methoxyphenyl)naphthalene, COc1ccc(-c2cccc3ccccc23)cc1; COc1ccc(-c2cccc3[c]cccc23)cc1 + [H]; 112.9
acetyl: 1-acetylnaphthalene, CC(=O)c1cccc2ccccc12; CC(=O)c1cccc2[c]cccc12 + [H]; 113.0
formyl: 1-formylnaphthalene, O=Cc1cccc2ccccc12; O=Cc1cccc2[c]cccc12 + [H]; 113.1
methylsulfinyl: 1-methylsulfinylnaphthalene, CS(=O)c1cccc2ccccc12; CS(=O)c1cccc2[c]cccc12 + [H]; 113.1
methoxy: 1-methoxynaphthalene, COc1cccc2ccccc12; COc1cccc2[c]cccc12 + [H]; 113.1